# Bond strengths, computed (gas phase, 298.15 K, from a machine-learned potential, ±0.02 eV)

## c1cc2c(o1)CCC2

{"bond": "C-H", "radicals_formed": "[c]1cc2c(o1)CCC2 + [H]", "bond_dissociation_enthalpy_ev": 5.171}
{"bond": "C-H", "radicals_formed": "[c]1coc2c1CCC2 + [H]", "bond_dissociation_enthalpy_ev": 5.163}
{"bond": "C-H", "radicals_formed": "[CH]1CCc2ccoc21 + [H]", "bond_dissociation_enthalpy_ev": 3.643}
{"bond": "C-H", "radicals_formed": "[CH]1Cc2ccoc2C1 + [H]", "bond_dissociation_enthalpy_ev": 4.210}
{"bond": "C-H", "radicals_formed": "[CH]1CCc2occc21 + [H]", "bond_dissociation_enthalpy_ev": 3.850}

## Nc1nc(Cl)ns1

{"bond": "C-N", "radicals_formed": "[NH2] + Clc1n[c]sn1", "bond_dissociation_enthalpy_ev": 4.781}
{"bond": "C-Cl", "radicals_formed": "Nc1n[c]ns1 + [Cl]", "bond_dissociation_enthalpy_ev": 4.126}
{"bond": "N-H", "radicals_formed": "[NH]c1nc(Cl)ns1 + [H]", "bond_dissociation_enthalpy_ev": 4.089}

## C=CN(COC)C(=O)O

{"bond": "C-N", "radicals_formed": "[CH]=C + COC[N]C(=O)O", "bond_dissociation_enthalpy_ev": 4.657}
{"bond": "C-N", "radicals_formed": "C=C[N]C(=O)O + [CH2]OC", "bond_dissociation_enthalpy_ev": 3.456}
{"bond": "C-O", "radicals_formed": "[CH2]N(C=C)C(=O)O + C[O]", "bond_dissociation_enthalpy_ev": 3.643}
{"bond": "C-O", "radicals_formed": "C=CN(C[O])C(=O)O + [CH3]", "bond_dissociation_enthalpy_ev": 3.672}
{"bond": "C-N", "radicals_formed": "C=C[N]COC + O=[C]O", "bond_dissociation_enthalpy_ev": 3.756}
{"bond": "C-O", "radicals_formed": "C=CN([C]=O)COC + [OH]", "bond_dissociation_enthalpy_ev": 4.689}
{"bond": "C-H", "radicals_formed": "[CH]=CN(COC)C(=O)O + [H]", "bond_dissociation_enthalpy_ev": 4.943}
{"bond": "C-H", "radicals_formed": "C=[C]N(COC)C(=O)O + [H]", "bond_dissociation_enthalpy_ev": 4.769}
{"bond": "C-H", "radicals_formed": "C=CN([CH]OC)C(=O)O + [H]", "bond_dissociation_enthalpy_ev": 4.239}
{"bond": "C-H", "radicals_formed": "[CH2]OCN(C=C)C(=O)O + [H]", "bond_dissociation_enthalpy_ev": 4.213}
{"bond": "O-H", "radicals_formed": "C=CN(COC)C([O])=O + [H]", "bond_dissociation_enthalpy_ev": 4.722}